## Calculated conformers (isolated molecules, atoms numbered as in the SMILES, hydrogens last, ±0.4 kJ/mol)

### O=C(Nc1nnsn1)N1CCCNC1

conformer: shape, relative energy (kJ/mol)
1: O1-C2-N3-C4 128°; C2-N3-C4-N5 -156°; O1-C2-N9-C10 -3°, 0.00
2: O1-C2-N3-C4 120°; C2-N3-C4-N5 26°; O1-C2-N9-C10 -8°, 0.15
3: O1-C2-N3-C4 124°; C2-N3-C4-N5 23°; O1-C2-N9-C10 -5°, 4.46
4: O1-C2-N3-C4 -127°; C2-N3-C4-N5 -21°; O1-C2-N9-C10 -150°, 4.93
5: O1-C2-N3-C4 -3°; C2-N3-C4-N5 149°; O1-C2-N9-C10 5°, 6.95

### O=C(Nc1nnsn1)N[C@@H]1C[C@H]2C[C@@H](CO)CO[C@H]2O1

1: O1-C2-N3-C4 -174°; C2-N3-C4-N5 -6°; O1-C2-N9-C10 13°; C2-N9-C10-C11 -153°; C13-C14-C15-O16 -179°; C11 on C12 equatorial; C15 on C14 equatorial; O20 on C19 axial; hydrogen bond N9-H···N5 1.97 Å, 0.00
2: O1-C2-N3-C4 -177°; C2-N3-C4-N5 179°; O1-C2-N9-C10 8°; C2-N9-C10-C11 -69°; C13-C14-C15-O16 -178°; C11 on C12 equatorial; C15 on C14 equatorial; O20 on C19 axial; hydrogen bond N9-H···N8 2.04 Å, 0.40
3: O1-C2-N3-C4 177°; C2-N3-C4-N5 1°; O1-C2-N9-C10 -11°; C2-N9-C10-C11 54°; C13-C14-C15-O16 179°; hydrogen bond N9-H···N5 1.97 Å, 12.82
4: O1-C2-N3-C4 -179°; C2-N3-C4-N5 0°; O1-C2-N9-C10 8°; C2-N9-C10-C11 -81°; C13-C14-C15-O16 179°; hydrogen bond N9-H···N5 2.01 Å, 13.80
5: O1-C2-N3-C4 -179°; C2-N3-C4-N5 179°; O1-C2-N9-C10 4°; C2-N9-C10-C11 -80°; C13-C14-C15-O16 59°; hydrogen bond N9-H···N8 2.04 Å; hydrogen bond O16-H···O18 2.15 Å, 14.90

### O=C(Nc1nnsn1)N[C@@H]1Cc2cncnc2C1

1: O1-C2-N3-C4 179°; C2-N3-C4-N5 180°; O1-C2-N9-C10 -1°; C2-N9-C10-C11 -75°; hydrogen bond N9-H···N8 2.01 Å, 0.00
2: O1-C2-N3-C4 178°; C2-N3-C4-N5 -178°; O1-C2-N9-C10 -1°; C2-N9-C10-C11 62°; hydrogen bond N9-H···N8 1.99 Å, 1.86
3: O1-C2-N3-C4 -177°; C2-N3-C4-N5 -3°; O1-C2-N9-C10 4°; C2-N9-C10-C11 -171°; hydrogen bond N9-H···N5 1.97 Å, 1.99
4: O1-C2-N3-C4 -177°; C2-N3-C4-N5 -2°; O1-C2-N9-C10 3°; C2-N9-C10-C11 -161°; hydrogen bond N9-H···N5 1.98 Å, 3.29
5: O1-C2-N3-C4 -178°; C2-N3-C4-N5 -1°; O1-C2-N9-C10 0°; C2-N9-C10-C11 62°; hydrogen bond N9-H···N5 1.96 Å, 3.64

### O=C(Nc1nnsn1)Nc1nnns1

1: O1-C2-N3-C4 179°; C2-N3-C4-N5 -179°; O1-C2-N9-C10 0°; C2-N9-C10-N11 180°; hydrogen bond N9-H···N8 1.98 Å, 0.00
2: O1-C2-N3-C4 180°; C2-N3-C4-N5 1°; O1-C2-N9-C10 0°; C2-N9-C10-N11 -180°; hydrogen bond N9-H···N5 1.96 Å, 2.44
3: O1-C2-N3-C4 0°; C2-N3-C4-N5 -180°; O1-C2-N9-C10 0°; C2-N9-C10-N11 180°, 27.98
4: O1-C2-N3-C4 0°; C2-N3-C4-N5 180°; O1-C2-N9-C10 180°; C2-N9-C10-N11 0°; hydrogen bond N3-H···N11 1.91 Å, 28.64

### O=C(Nc1noc(NC(=O)c2ccccc2)n1)c1ccccc1

1: O1-C2-N3-C4 0°; C2-N3-C4-N5 -10°; O6-C7-N8-C9 -14°; C7-N8-C9-O10 -1°; N8-C9-C11-C12 -24°, 0.00
2: O1-C2-N3-C4 1°; C2-N3-C4-N5 -9°; O6-C7-N8-C9 169°; C7-N8-C9-O10 -1°; N8-C9-C11-C12 157°, 0.53
3: O1-C2-N3-C4 1°; C2-N3-C4-N5 5°; O6-C7-N8-C9 -175°; C7-N8-C9-O10 147°; N8-C9-C11-C12 150°, 2.62
4: O1-C2-N3-C4 151°; C2-N3-C4-N5 175°; O6-C7-N8-C9 -164°; C7-N8-C9-O10 145°; N8-C9-C11-C12 151°, 2.75
5: O1-C2-N3-C4 0°; C2-N3-C4-N5 6°; O6-C7-N8-C9 -3°; C7-N8-C9-O10 -149°; N8-C9-C11-C12 35°, 3.70

### O=C(Nc1nocc1O)n1ncnn1

1: O1-C2-N3-C4 0°; C2-N3-C4-N5 180°; C7-C8-O9-H17 180°; O1-C2-N10-N11 180°; hydrogen bond O9-H···O1 1.76 Å, 0.00
2: O1-C2-N3-C4 0°; C2-N3-C4-N5 180°; C7-C8-O9-H17 180°; O1-C2-N10-N11 0°; hydrogen bond O9-H···O1 1.76 Å, 0.04